Calculated positions (Å), relaxed molecules. Atoms in the order of the SMILES, hydrogens last

atom x y z
C1 1.594 -0.216 0.940
C2 0.680 -0.421 -0.268
C3 0.687 -1.898 -0.664
C4 1.193 0.402 -1.448
C5 -0.771 -0.012 0.043
C6 -0.947 1.401 0.633
N7 -2.316 1.875 0.723
N8 -1.327 -0.919 1.068
O9 -2.469 -1.258 0.850
H10 1.679 0.837 1.206
H11 1.228 -0.764 1.807
H12 2.596 -0.578 0.706
H13 1.692 -2.201 -0.958
H14 0.018 -2.081 -1.506
H15 0.373 -2.533 0.165
H16 1.268 1.462 -1.207
H17 2.189 0.058 -1.728
H18 0.543 0.292 -2.317
H19 -1.388 -0.101 -0.857
H20 -0.382 2.098 0.017
H21 -0.509 1.430 1.631
H22 -2.862 1.294 1.345
H23 -2.768 1.835 -0.180

SMILES: CC(C)(C)[C@H](CN)N=O

---

atom x y z
C1 1.188 -2.531 0.987
C2 1.842 -1.444 0.579
O3 1.361 -0.417 -0.173
C4 0.022 -0.521 -0.571
C5 -0.280 0.536 -1.586
C6 0.594 1.444 -2.025
C7 0.172 2.432 -3.027
O8 0.897 3.290 -3.477
C9 -0.975 -0.367 0.579
O10 -2.082 -0.840 0.536
O11 -0.497 0.380 1.566
C12 -1.406 0.571 2.659
H13 0.151 -2.733 0.768
H14 1.728 -3.255 1.574
H15 2.878 -1.268 0.824
H16 -0.178 -1.504 -1.008
H17 -1.298 0.531 -1.963
H18 1.614 1.482 -1.670
H19 -0.880 2.348 -3.356
H20 -0.866 1.169 3.382
H21 -2.298 1.088 2.316
H22 -1.687 -0.389 3.082

SMILES: C=CO[C@H](/C=C/C=O)C(=O)OC

---

atom x y z
C1 2.937 -0.130 3.367
C2 2.683 0.295 2.129
C3 3.013 1.673 1.645
C4 2.085 -0.638 1.126
O5 0.877 -0.028 0.619
C6 0.289 -0.698 -0.378
O7 0.696 -1.735 -0.840
C8 -0.935 0.013 -0.834
C9 -1.635 -0.467 -1.857
S10 -3.036 0.412 -2.458
C11 -4.365 -0.704 -2.146
O12 -3.225 1.573 -1.642
O13 -2.881 0.534 -3.876
H14 3.418 0.512 4.092
H15 2.679 -1.132 3.680
H16 3.503 2.254 2.423
H17 2.110 2.198 1.334
H18 3.674 1.626 0.777
H19 2.758 -0.801 0.283
H20 1.836 -1.603 1.563
H21 -1.230 0.922 -0.330
H22 -1.353 -1.365 -2.392
H23 -4.460 -0.856 -1.074
H24 -5.255 -0.219 -2.543
H25 -4.180 -1.637 -2.670

SMILES: C=C(C)COC(=O)/C=C/S(C)(=O)=O

---

atom x y z
C1 1.407 0.892 -2.951
C2 0.489 1.824 -2.692
O3 -0.656 1.701 -1.974
C4 -0.977 0.397 -1.487
C5 -2.441 0.441 -1.156
C6 -2.953 0.103 0.028
S7 -4.677 0.145 0.349
C8 -0.106 -0.011 -0.325
C9 0.230 -1.349 -0.142
C10 0.998 -1.743 0.948
C11 1.452 -0.808 1.878
C12 2.270 -1.235 3.064
C13 1.113 0.531 1.685
C14 0.340 0.927 0.600
H15 2.253 1.170 -3.559
H16 1.363 -0.116 -2.570
H17 0.585 2.834 -3.063
H18 -0.825 -0.315 -2.308
H19 -3.085 0.767 -1.965
H20 -2.319 -0.219 0.841
H21 -4.601 -0.266 1.616
H22 -0.106 -2.089 -0.858
H23 1.256 -2.786 1.072
H24 2.855 -2.123 2.836
H25 2.952 -0.445 3.374
H26 1.628 -1.470 3.914
H27 1.464 1.274 2.389
H28 0.090 1.970 0.459

SMILES: C=CO[C@H](/C=C/S)c1ccc(C)cc1

---

atom x y z
C1 3.922 -1.064 -0.681
C2 2.891 -0.917 -0.073
C3 1.647 -0.740 0.668
C4 0.467 -0.317 -0.185
C5 0.577 -0.120 -1.514
C6 -0.443 0.275 -2.468
C7 -0.133 0.434 -3.762
C8 -0.819 -0.135 0.527
O9 -1.877 0.183 0.050
O10 -0.668 -0.418 1.858
C11 -1.695 -0.143 2.771
C12 -2.401 1.169 2.625
O13 -1.872 -0.932 3.644
H14 4.835 -1.198 -1.204
H15 1.401 -1.669 1.184
H16 1.807 -0.002 1.456
H17 1.563 -0.278 -1.938
H18 -1.450 0.437 -2.117
H19 -0.879 0.727 -4.486
H20 0.875 0.272 -4.121
H21 -1.745 1.931 2.214
H22 -3.238 1.046 1.944
H23 -2.765 1.460 3.606

SMILES: C#CC/C(=C/C=C)C(=O)OC(C)=O

---

atom x y z
C1 -3.955 -3.413 2.654
C2 -2.962 -2.784 2.004
C3 -1.959 -3.543 1.185
C4 -2.853 -1.335 2.082
C5 -1.911 -0.592 1.465
C6 -1.871 0.849 1.565
C7 -0.985 1.669 0.956
C8 0.112 1.257 0.102
C9 0.927 2.121 -0.537
Si10 2.330 1.618 -1.651
C11 1.935 2.123 -3.407
C12 2.562 -0.233 -1.561
C13 3.892 2.486 -1.104
H14 -4.675 -2.860 3.241
H15 -4.064 -4.487 2.610
H16 -0.947 -3.379 1.556
H17 -1.981 -3.216 0.144
H18 -2.169 -4.609 1.214
H19 -3.602 -0.828 2.683
H20 -1.161 -1.087 0.862
H21 -2.642 1.302 2.178
H22 -1.090 2.736 1.107
H23 0.276 0.192 -0.022
H24 0.725 3.181 -0.386
H25 1.056 1.593 -3.776
H26 1.731 3.192 -3.472
H27 2.769 1.902 -4.076
H28 2.796 -0.556 -0.545
H29 3.386 -0.543 -2.206
H30 1.669 -0.767 -1.888
H31 4.181 2.187 -0.096
H32 4.720 2.255 -1.776
H33 3.757 3.570 -1.104

SMILES: C=C(C)/C=C/C=C\C=C\[Si](C)(C)C

---

atom x y z
C1 -1.855 -0.975 0.993
C2 -0.542 -0.806 1.122
C3 0.189 0.432 0.705
O4 -0.715 1.394 0.220
C5 1.224 0.094 -0.349
C6 0.884 0.114 -1.765
O7 1.622 1.198 -1.165
H8 -2.328 -1.894 1.307
H9 -2.475 -0.193 0.579
H10 0.074 -1.588 1.548
H11 0.728 0.829 1.575
H12 -0.181 2.052 -0.239
H13 2.043 -0.535 -0.018
H14 1.458 -0.485 -2.458
H15 -0.128 0.364 -2.053

SMILES: C=C[C@H](O)[C@H]1CO1

---

atom x y z
S1 0.844 1.145 3.763
C2 0.738 1.303 2.017
N3 1.156 2.442 1.460
C4 1.048 2.493 0.130
C5 0.543 1.452 -0.628
C6 0.138 0.316 0.069
C7 -0.411 -0.847 -0.600
C8 -0.872 -2.040 -0.130
C9 -1.286 -2.783 -1.274
C10 -1.044 -1.987 -2.347
O11 -0.512 -0.802 -1.959
N12 0.234 0.237 1.402
H13 1.367 2.363 3.937
H14 1.383 3.410 -0.338
H15 0.465 1.512 -1.701
H16 -0.901 -2.329 0.904
H17 -1.703 -3.773 -1.299
H18 -1.190 -2.111 -3.405

SMILES: Sc1nccc(-c2ccco2)n1